Conformers of CC(C)CC#CCBr (computed, isolated molecules, atoms numbered as in the SMILES, hydrogens last, machine-learned potential, ±0.1 kcal/mol)

| conformer | shape | energy above the lowest (kcal/mol) |
| --- | --- | --- |
| 1 | C1-C2-C4-C5 62° | 0.00 |
| 2 | C1-C2-C4-C5 -174° | 0.03 |
| 3 | C1-C2-C4-C5 62° | 0.21 |
| 4 | C1-C2-C4-C5 62° | 0.23 |
| 5 | C1-C2-C4-C5 -62° | 0.34 |